# Computed conformers of O=C(Oc1cnc(Cl)nn1)[C@@]12NCCC[C@H]1[C@@H]1CCS[C@@H]1CCN2 (gas phase, atoms numbered as in the SMILES, hydrogens last, from a machine-learned potential, ±0.1 kcal/mol)

| conformer | shape | energy above the lowest (kcal/mol) |
| --- | --- | --- |
| 1 | O1-C2-O3-C4 5°; C2-O3-C4-C5 -60°; O1-C2-C11-N12 -113°; C2 on C11 axial; N24 on C11 equatorial; C17 on C16 equatorial | 0.00 |
| 2 | O1-C2-O3-C4 -3°; C2-O3-C4-C5 56°; O1-C2-C11-N12 -121°; C2 on C11 axial; N24 on C11 equatorial; C17 on C16 equatorial | 0.30 |
| 3 | O1-C2-O3-C4 8°; C2-O3-C4-C5 -91°; O1-C2-C11-N12 -111°; C2 on C11 axial; N24 on C11 equatorial; C17 on C16 equatorial | 0.34 |
| 4 | O1-C2-O3-C4 10°; C2-O3-C4-C5 -105°; O1-C2-C11-N12 60°; C2 on C11 axial; N24 on C11 equatorial; C17 on C16 equatorial | 1.90 |
| 5 | O1-C2-O3-C4 1°; C2-O3-C4-C5 59°; O1-C2-C11-N12 101° | 2.99 |